Calculated positions (Å), a relaxed molecule. Atoms in the order of the SMILES, hydrogens last

{"atoms": ["C", "O", "C", "C", "S", "C", "N", "C", "C", "F", "F", "H", "H", "H", "H", "H", "H", "H", "H", "H", "H", "H"],
 "positions": [[-1.182, -0.321, 2.381], [-1.453, 0.071, 1.036], [-0.376, 0.231, 0.246], [-0.807, 0.621, -1.142], [-0.725, -0.753, -2.317], [-1.872, -1.894, -1.528], [0.791, 0.037, 0.704], [1.928, 0.227, -0.17], [2.607, 1.528, 0.171], [1.805, 2.574, -0.179], [3.751, 1.648, -0.548], [-2.153, -0.413, 2.855], [-0.647, -1.269, 2.402], [-0.576, 0.431, 2.881], [-1.822, 1.008, -1.1], [-0.154, 1.395, -1.539], [-1.94, -2.762, -2.18], [-2.856, -1.442, -1.426], [-1.507, -2.209, -0.553], [2.645, -0.573, 0.012], [1.698, 0.234, -1.237], [2.844, 1.632, 1.229]]}

Bonds of each atom but hydrogen, with their lengths:
C1: O2 1.427, H12 1.084, H13 1.089, H14 1.088
O2: C1 1.427, C3 1.345
C3: O2 1.345, C4 1.505, N7 1.269
C4: C3 1.505, S5 1.810, H15 1.087, H16 1.088
S5: C4 1.810, C6 1.800
C6: S5 1.800, H17 1.088, H18 1.088, H19 1.088
N7: C3 1.269, C8 1.447
C8: N7 1.447, C9 1.507, H20 1.090, H21 1.092
C9: C8 1.507, F10 1.364, F11 1.357, H22 1.089
F10: C9 1.364
F11: C9 1.357

Double bond: C3=N7

SMILES: CO/C(CSC)=N/CC(F)F